# Calculated bond dissociation enthalpy by substituent (isolated molecules, 298.15 K, machine-learned potential, ±0.5 kcal/mol)

substituent: molecule; product; bond dissociation enthalpy (kcal/mol)
methoxycarbonyl: COC(=O)CCC(C)OC; [CH2]C(=O)OC + [CH2]C(C)OC; 87.7
nitro: COC(C)CC[N+](=O)[O-]; [CH2]C(C)OC + [CH2][N+](=O)[O-]; 93.2
H: CCC(C)OC; [CH3] + [CH2]C(C)OC; 90.8
hydroxymethyl: COC(C)CCCO; [CH2]C(C)OC + [CH2]CO; 92.1
vinyl: C=CCCC(C)OC; [CH2]C=C + [CH2]C(C)OC; 76.3
mercapto: COC(C)CCS; [CH2]C(C)OC + [CH2]S; 85.1
carbamoyl: COC(C)CCC(N)=O; [CH2]C(C)OC + [CH2]C(N)=O; 88.7
carboxy: COC(C)CCC(=O)O; [CH2]C(C)OC + [CH2]C(=O)O; 88.3
isopropyl: COC(C)CCC(C)C; [CH2]C(C)OC + [CH2]C(C)C; 90.0
methyl: CCCC(C)OC; [CH2]C + [CH2]C(C)OC; 89.7
chloro: COC(C)CCCl; [CH2]C(C)OC + [CH2]Cl; 90.8
trifluoromethyl: COC(C)CCC(F)(F)F; [CH2]C(C)OC + [CH2]C(F)(F)F; 94.9

hydroxy: O=S(=O)(NCO)c1cccc(CO)c1; O=S(=O)(NCO)c1[c]ccc(CO)c1 + [H]; 114.8
hydroxymethyl: O=S(=O)(NCCO)c1cccc(CO)c1; O=S(=O)(NCCO)c1[c]ccc(CO)c1 + [H]; 114.7
acetyl: CC(=O)CNS(=O)(=O)c1cccc(CO)c1; CC(=O)CNS(=O)(=O)c1[c]ccc(CO)c1 + [H]; 114.3
cyclopropyl: O=S(=O)(NCC1CC1)c1cccc(CO)c1; O=S(=O)(NCC1CC1)c1[c]ccc(CO)c1 + [H]; 114.8
vinyl: C=CCNS(=O)(=O)c1cccc(CO)c1; C=CCNS(=O)(=O)c1[c]ccc(CO)c1 + [H]; 114.5
formyl: O=CCNS(=O)(=O)c1cccc(CO)c1; O=CCNS(=O)(=O)c1[c]ccc(CO)c1 + [H]; 114.5
mercapto: O=S(=O)(NCS)c1cccc(CO)c1; O=S(=O)(NCS)c1[c]ccc(CO)c1 + [H]; 114.8
methylsulfonyl: CS(=O)(=O)CNS(=O)(=O)c1cccc(CO)c1; CS(=O)(=O)CNS(=O)(=O)c1[c]ccc(CO)c1 + [H]; 115.2
nitro: O=[N+]([O-])CNS(=O)(=O)c1cccc(CO)c1; O=[N+]([O-])CNS(=O)(=O)c1[c]ccc(CO)c1 + [H]; 115.1
methylthio: CSCNS(=O)(=O)c1cccc(CO)c1; CSCNS(=O)(=O)c1[c]ccc(CO)c1 + [H]; 114.6
methyl: CCNS(=O)(=O)c1cccc(CO)c1; CCNS(=O)(=O)c1[c]ccc(CO)c1 + [H]; 114.5
tert-butyl: CC(C)(C)CNS(=O)(=O)c1cccc(CO)c1; CC(C)(C)CNS(=O)(=O)c1[c]ccc(CO)c1 + [H]; 114.4

chloro: NCc1cccc(NCCl)c1; NCc1cccc(N[CH]Cl)c1 + [H]; 94.8
vinyl: C=CCNc1cccc(CN)c1; C=C[CH]Nc1cccc(CN)c1 + [H]; 77.0
nitro: NCc1cccc(NC[N+](=O)[O-])c1; NCc1cccc(N[CH][N+](=O)[O-])c1 + [H]; 82.6
trifluoromethyl: NCc1cccc(NCC(F)(F)F)c1; NCc1cccc(N[CH]C(F)(F)F)c1 + [H]; 89.9
acetamido: CC(=O)NCNc1cccc(CN)c1; CC(=O)N[CH]Nc1cccc(CN)c1 + [H]; 93.2
methylsulfonyl: CS(=O)(=O)CNc1cccc(CN)c1; CS(=O)(=O)[CH]Nc1cccc(CN)c1 + [H]; 87.1
ethynyl: C#CCNc1cccc(CN)c1; C#C[CH]Nc1cccc(CN)c1 + [H]; 79.7
methyl: CCNc1cccc(CN)c1; C[CH]Nc1cccc(CN)c1 + [H]; 90.7
tert-butyl: CC(C)(C)CNc1cccc(CN)c1; CC(C)(C)[CH]Nc1cccc(CN)c1 + [H]; 91.0
hydroxymethyl: NCc1cccc(NCCO)c1; NCc1cccc(N[CH]CO)c1 + [H]; 89.8
formyl: NCc1cccc(NCC=O)c1; NCc1cccc(N[CH]C=O)c1 + [H]; 73.7
amino: NCNc1cccc(CN)c1; N[CH]Nc1cccc(CN)c1 + [H]; 90.7